# Computed enthalpies of isomers of C10H13N (gas phase, 298.15 K, ±0.2 kcal/mol)

isomer	enthalpy above the lowest of these (kcal/mol)
C/N=C(\C)c1ccc(C)cc1	0.0
C/N=C(/C)c1ccc(C)cc1	1.1